Calculated geometry and vibrations of FC(F)c1ncnn1CN(Cc1ccnnc1)C1CCC1, C13H16F2N6 (gas phase, Å, at the energy minimum)

Harmonic vibrations (cm^-1): 20, 37, 44, 55, 63, 82, 90, 111, 131, 153, 159, 187, 210, 270, 293, 315, 334, 382, 387, 415, 430, 452, 510, 515, 584, 595, 660, 678, 686, 753, 763, 765, 795, 800, 830, 838, 861, 907, 914, 938, 942, 958, 968, 981, 985, 995, 999, 1012, 1054, 1071, 1076, 1084, 1116, 1120, 1142, 1168, 1176, 1193, 1202, 1211, 1231, 1249, 1257, 1260, 1271, 1280, 1288, 1308, 1310, 1311, 1317, 1348, 1361, 1377, 1380, 1391, 1411, 1449, 1458, 1479, 1480, 1489, 1491, 1504, 1518, 1534, 1578, 1599, 1635, 2941, 2977, 3009, 3063, 3066, 3069, 3080, 3120, 3125, 3128, 3145, 3146, 3184, 3200, 3203, 3279
Zero-point energy: 185.5 kcal/mol
Entropy at 298.15 K (vibrations below 60 cm^-1 counted as 60): 584.8 J/(mol K)
Rotational constants (GHz): 0.400, 0.274, 0.216

37
FC(F)c1ncnn1CN(Cc1ccnnc1)C1CCC1
F -2.8002 0.5446 1.4813
C -3.2897 1.1076 0.3412
F -3.2345 2.4518 0.5288
C -2.4910 0.7130 -0.8517
N -3.0301 0.1622 -1.9204
C -1.9660 0.0567 -2.7594
N -0.8261 0.5121 -2.2722
N -1.1742 0.9285 -1.0364
C -0.1695 1.4413 -0.1248
N 0.7942 0.4275 0.2341
C 0.2565 -0.6018 1.1164
C -0.5117 -1.6766 0.3905
C -1.6122 -2.2981 0.9403
C -2.2047 -3.3252 0.2089
N -1.7694 -3.7375 -0.9773
N -0.7053 -3.1397 -1.5166
C -0.1046 -2.1514 -0.8607
C 1.9803 1.0496 0.7979
C 3.2192 0.1491 0.9611
C 4.0800 1.3374 0.4777
C 2.8053 1.9523 -0.1405
H -4.3251 0.8054 0.2138
H -2.0306 -0.3662 -3.7458
H -0.7073 1.8535 0.7372
H 0.3560 2.2461 -0.6336
H 1.1094 -1.0790 1.6029
H -0.3707 -0.1780 1.9129
H -2.0143 -1.9988 1.8984
H -3.0740 -3.8485 0.5825
H 0.7364 -1.7004 -1.3683
H 1.7631 1.5737 1.7420
H 3.4263 -0.2680 1.9438
H 3.1930 -0.6478 0.2184
H 4.9050 1.1169 -0.1929
H 4.4474 1.9308 1.3123
H 2.6698 3.0290 -0.0700
H 2.6692 1.6279 -1.1719